# Reaction enthalpies from bond strengths (computed, gas phase, 298.15 K, bond dissociation enthalpies in kcal/mol, machine-learned potential, ±0.5 kcal/mol)

C#CCCCCO + S -> OCCCCS + C#C: ΔH 8.5 kcal/mol
  broken: C-C in C#CCCCCO 125.7, S-H in S 90.9
  formed: C-S in OCCCCS 74.9, C-H in C#C 133.2

C#CCCCS(C)(=O)=O + F -> C#CCCF + CS(C)(=O)=O: ΔH 12.0 kcal/mol
  broken: C-C in C#CCCCS(C)(=O)=O 93.7, F-H in F 136.3
  formed: C-F in C#CCCF 113.4, C-H in CS(C)(=O)=O 104.6

C(CC1CC1)CC1CC1 + ClCl -> ClC(CC1CC1)CC1CC1 + Cl: ΔH -32.5 kcal/mol
  broken: C-H in C(CC1CC1)CC1CC1 99.3, Cl-Cl in ClCl 57.8
  formed: C-Cl in ClC(CC1CC1)CC1CC1 86.6, H-Cl in Cl 103.0